**Conformers, computed (gas phase, atoms numbered as in the SMILES, hydrogens last, machine-learned potential, ±0.004 eV)**

CC(C)C[C@@H](CO)N(C)C

| conformer | shape | relative energy (eV) |
| --- | --- | --- |
| 1 | C1-C2-C4-C5 -180°; C2-C4-C5-C6 63°; C4-C5-C6-O7 175°; C5-C6-O7-H23 -32°; C4-C5-N8-C9 77°; hydrogen bond O7-H···N8 2.09 Å | 0.000 |
| 2 | C1-C2-C4-C5 -57°; C2-C4-C5-C6 -176°; C4-C5-C6-O7 -173°; C5-C6-O7-H23 178°; C4-C5-N8-C9 -73° | 0.144 |
| 3 | C1-C2-C4-C5 -180°; C2-C4-C5-C6 180°; C4-C5-C6-O7 56°; C5-C6-O7-H23 -179°; C4-C5-N8-C9 167° | 0.160 |
| 4 | C1-C2-C4-C5 67°; C2-C4-C5-C6 105°; C4-C5-C6-O7 69°; C5-C6-O7-H23 29°; C4-C5-N8-C9 -175°; hydrogen bond O7-H···N8 2.21 Å | 0.173 |

CC(C)C[C@@H](CO)[Si](C)(C)C

| conformer | shape | relative energy (eV) |
| --- | --- | --- |
| 1 | C1-C2-C4-C5 57°; C2-C4-C5-C6 58°; C4-C5-C6-O7 66°; C5-C6-O7-H24 -177°; C4-C5-Si8-C9 76° | 0.000 |
| 2 | C1-C2-C4-C5 178°; C2-C4-C5-C6 174°; C4-C5-C6-O7 69°; C5-C6-O7-H24 -176°; C4-C5-Si8-C9 -157° | 0.000 |
| 3 | C1-C2-C4-C5 59°; C2-C4-C5-C6 54°; C4-C5-C6-O7 53°; C5-C6-O7-H24 55°; C4-C5-Si8-C9 53° | 0.046 |
| 4 | C1-C2-C4-C5 178°; C2-C4-C5-C6 175°; C4-C5-C6-O7 -56°; C5-C6-O7-H24 -63°; C4-C5-Si8-C9 83° | 0.047 |
| 5 | C1-C2-C4-C5 178°; C2-C4-C5-C6 175°; C4-C5-C6-O7 -161°; C5-C6-O7-H24 -180°; C4-C5-Si8-C9 -37° | 0.084 |